Computed positions (Å), molecules relaxed and distorted. Atoms in the order of the SMILES, hydrogens last

## CC/C(Cc1cccs1)=N/O

0.710 eV higher:
Positions:
C1 0.173 -0.181 3.125
C2 -0.197 0.587 1.867
C3 0.834 0.560 0.779
C4 0.472 1.180 -0.547
C5 -0.240 0.203 -1.435
C6 -1.560 0.214 -1.793
C7 -2.042 -0.898 -2.675
C8 -0.867 -1.703 -2.883
S9 0.564 -1.159 -2.117
N10 1.949 -0.013 1.020
O11 2.798 0.016 -0.106
H12 0.333 -1.233 2.902
H13 -0.625 -0.099 3.860
H14 1.090 0.204 3.562
H15 -1.126 0.195 1.441
H16 -0.400 1.635 2.105
H17 1.369 1.560 -1.029
H18 -0.204 2.017 -0.366
H19 -2.244 0.987 -1.471
H20 -2.916 -1.040 -3.019
H21 -0.852 -2.598 -3.483
H22 3.571 -0.452 0.218

Relaxed:
Positions:
C1 0.173 -0.181 3.125
C2 -0.197 0.587 1.867
C3 0.834 0.560 0.779
C4 0.472 1.180 -0.547
C5 -0.240 0.203 -1.435
C6 -1.560 0.214 -1.793
C7 -1.923 -0.878 -2.628
C8 -0.867 -1.703 -2.883
S9 0.564 -1.159 -2.117
N10 1.949 -0.013 1.020
O11 2.798 0.016 -0.106
H12 0.333 -1.233 2.902
H13 -0.625 -0.099 3.860
H14 1.090 0.204 3.562
H15 -1.126 0.195 1.441
H16 -0.400 1.635 2.105
H17 1.369 1.560 -1.029
H18 -0.204 2.017 -0.366
H19 -2.244 0.987 -1.471
H20 -2.916 -1.040 -3.019
H21 -0.852 -2.598 -3.483
H22 3.571 -0.452 0.218

## CC(=O)O/C=C/[C@@H]1C[C@H]1CC#N

0.502 eV higher:
Positions:
C1 2.516 2.870 2.815
C2 2.164 2.311 1.529
O3 2.491 2.735 0.409
O4 1.358 1.242 1.635
C5 0.941 0.595 0.525
C6 0.106 -0.428 0.663
C7 -0.395 -1.219 -0.526
C8 -0.508 -0.637 -1.899
C9 -1.751 -0.878 -1.069
C10 -2.740 -1.931 -1.476
C11 -2.102 -3.123 -2.088
N12 -1.545 -4.037 -2.500
H13 3.099 2.163 3.419
H14 3.178 3.788 2.645
H15 1.686 3.214 3.321
H16 1.317 0.999 -0.374
H17 -0.197 -0.798 1.719
H18 -0.177 -2.292 -0.479
H19 -0.266 -1.260 -2.719
H20 -0.204 0.417 -2.014
H21 -2.222 0.007 -0.658
H22 -3.457 -1.529 -2.259
H23 -3.341 -2.240 -0.634

Relaxed:
Positions:
C1 2.544 2.909 2.818
C2 2.158 2.325 1.497
O3 2.497 2.729 0.419
O4 1.351 1.244 1.678
C5 0.929 0.581 0.542
C6 0.114 -0.461 0.661
C7 -0.403 -1.221 -0.497
C8 -0.487 -0.613 -1.870
C9 -1.743 -0.860 -1.087
C10 -2.734 -1.924 -1.507
C11 -2.087 -3.106 -2.077
N12 -1.548 -4.027 -2.519
H13 3.082 2.164 3.400
H14 3.166 3.782 2.658
H15 1.648 3.180 3.375
H16 1.312 0.975 -0.385
H17 -0.190 -0.777 1.653
H18 -0.189 -2.284 -0.483
H19 -0.278 -1.268 -2.704
H20 -0.175 0.412 -2.003
H21 -2.212 0.015 -0.661
H22 -3.421 -1.525 -2.255
H23 -3.332 -2.247 -0.654

## CC#CC[C@@H](CC=O)c1ccc(C)cc1

2.076 eV higher:
Positions:
C1 4.104 0.985 0.638
C2 2.748 1.332 0.731
C3 1.508 1.706 0.899
C4 0.023 1.993 1.175
C5 -0.745 1.412 -0.072
C6 -0.291 1.884 -1.434
C7 -0.497 3.405 -1.558
O8 -1.013 4.198 -0.769
C9 -0.926 -0.058 0.075
C10 -2.119 -0.540 0.632
C11 -2.262 -1.969 0.632
C12 -1.263 -2.796 0.172
C13 -1.389 -4.354 0.284
C14 -0.126 -2.226 -0.477
C15 0.062 -0.938 -0.538
H16 4.401 0.210 1.294
H17 4.749 1.874 0.832
H18 4.301 0.655 -0.411
H19 0.087 3.034 1.117
H20 -0.308 1.553 2.022
H21 -1.766 1.901 0.155
H22 -0.858 1.448 -2.258
H23 0.752 1.687 -1.592
H24 -0.091 3.795 -2.534
H25 -2.857 0.050 0.950
H26 -3.073 -2.412 1.128
H27 -0.970 -4.756 1.132
H28 -0.984 -4.902 -0.569
H29 -2.453 -4.651 0.202
H30 0.657 -2.933 -0.831
H31 0.976 -0.489 -0.943

Relaxed:
Positions:
C1 4.077 0.980 0.599
C2 2.670 1.329 0.770
C3 1.508 1.615 0.933
C4 0.098 1.969 1.096
C5 -0.803 1.455 -0.050
C6 -0.317 1.952 -1.405
C7 -0.499 3.427 -1.623
O8 -1.049 4.176 -0.851
C9 -0.950 -0.047 -0.007
C10 -2.079 -0.616 0.583
C11 -2.231 -1.994 0.664
C12 -1.257 -2.853 0.158
C13 -1.405 -4.345 0.268
C14 -0.130 -2.285 -0.435
C15 0.024 -0.907 -0.516
H16 4.361 0.177 1.278
H17 4.716 1.838 0.801
H18 4.274 0.645 -0.418
H19 0.003 3.053 1.153
H20 -0.271 1.559 2.037
H21 -1.788 1.891 0.128
H22 -0.847 1.445 -2.218
H23 0.743 1.727 -1.556
H24 -0.098 3.812 -2.578
H25 -2.853 0.031 0.978
H26 -3.121 -2.409 1.120
H27 -0.963 -4.710 1.196
H28 -0.907 -4.850 -0.557
H29 -2.454 -4.636 0.264
H30 0.639 -2.932 -0.839
H31 0.916 -0.500 -0.972

## C/N=C(/CCc1ccccc1)[S@@](C)=O

Relaxed:
Positions:
C1 0.276 3.205 -0.355
N2 0.578 1.986 -1.087
C3 1.349 1.109 -0.607
C4 1.656 -0.170 -1.339
C5 0.396 -0.779 -1.962
C6 -0.600 -1.168 -0.903
C7 -1.710 -0.370 -0.632
C8 -2.587 -0.693 0.399
C9 -2.363 -1.824 1.177
C10 -1.263 -2.634 0.911
C11 -0.390 -2.306 -0.120
S12 2.214 1.271 1.016
C13 0.818 0.637 1.964
O14 3.268 0.229 1.045
H15 0.231 4.029 -1.063
H16 -0.714 3.103 0.091
H17 0.994 3.447 0.431
H18 2.397 0.047 -2.111
H19 2.128 -0.869 -0.648
H20 -0.052 -0.061 -2.646
H21 0.687 -1.658 -2.539
H22 -1.880 0.514 -1.233
H23 -3.446 -0.064 0.591
H24 -3.043 -2.077 1.977
H25 -1.087 -3.520 1.504
H26 0.467 -2.938 -0.319
H27 -0.024 1.321 1.869
H28 0.552 -0.352 1.595
H29 1.151 0.583 2.998

11.210 eV higher:
Positions:
C1 0.388 3.080 -0.442
N2 0.509 1.904 -0.971
C3 1.290 1.188 -0.745
C4 1.679 -0.215 -1.256
C5 0.481 -0.813 -2.077
C6 -0.491 -1.194 -0.877
C7 -1.635 -0.455 -0.739
C8 -2.775 -0.609 0.321
C9 -2.370 -1.788 1.212
C10 -1.124 -2.684 0.827
C11 -0.475 -2.331 -0.213
S12 2.246 1.340 1.023
C13 0.966 0.717 1.766
O14 3.439 0.317 1.047
H15 0.165 4.104 -1.171
H16 -0.949 3.053 -0.006
H17 0.854 3.337 0.301
H18 2.478 0.304 -2.116
H19 2.037 -0.673 -0.550
H20 0.042 -0.102 -2.752
H21 0.713 -1.687 -2.589
H22 -1.872 0.477 -1.237
H23 -3.555 -0.003 0.731
H24 -3.027 -2.083 1.877
H25 -1.197 -3.577 1.641
H26 0.383 -3.110 -0.360
H27 -0.140 1.254 1.849
H28 0.561 -0.386 1.422
H29 1.138 0.568 2.919